Calculated effects of one substituent (isolated molecules, 298.15 K, machine-learned potential, ±2 kJ/mol)

**Bond dissociation enthalpy**

| substituent | molecule | product | bond dissociation enthalpy (kJ/mol) |
| --- | --- | --- | --- |
| phenyl | CC(C)N1CCN(c2ccccc2)CC1 | CC(C)N1C[CH]N(c2ccccc2)CC1 + [H] | 356.9 |
| formyl | CC(C)N1CCN(C=O)CC1 | CC(C)N1C[CH]N(C=O)CC1 + [H] | 393.9 |
| methoxycarbonyl | COC(=O)N1CCN(C(C)C)CC1 | COC(=O)N1[CH]CN(C(C)C)CC1 + [H] | 395.1 |
| hydroxymethyl | CC(C)N1CCN(CO)CC1 | CC(C)N1C[CH]N(CO)CC1 + [H] | 396.9 |
| trifluoromethyl | CC(C)N1CCN(C(F)(F)F)CC1 | CC(C)N1C[CH]N(C(F)(F)F)CC1 + [H] | 404.0 |

**Diels-Alder reaction with 1,3-butadiene with C=CC=C**

| substituent | molecule | product | reaction enthalpy (kJ/mol) |
| --- | --- | --- | --- |
| dihydroxyboryl | C=CC(OC(=O)CB(O)O)Oc1ccccc1 | O=C(CB(O)O)OC(Oc1ccccc1)C1CC=CCC1 | -184.5 |
| nitro | C=CC(OC(=O)C[N+](=O)[O-])Oc1ccccc1 | O=C(C[N+](=O)[O-])OC(Oc1ccccc1)C1CC=CCC1 | -178.5 |
| dimethylamino | C=CC(OC(=O)CN(C)C)Oc1ccccc1 | CN(C)CC(=O)OC(Oc1ccccc1)C1CC=CCC1 | -178.2 |
| H | C=CC(OC(C)=O)Oc1ccccc1 | CC(=O)OC(Oc1ccccc1)C1CC=CCC1 | -177.9 |
| carbamoyl | C=CC(OC(=O)CC(N)=O)Oc1ccccc1 | NC(=O)CC(=O)OC(Oc1ccccc1)C1CC=CCC1 | -175.9 |

**Proton affinity**

| substituent | molecule | product | proton affinity (kJ/mol) |
| --- | --- | --- | --- |
| chloro | S=C(CCl)c1ccc(Cl)cc1 | [SH+]=C(CCl)c1ccc(Cl)cc1 | 846.8 |
| acetyl | CC(=O)CC(=S)c1ccc(Cl)cc1 | CC(=O)CC(=[SH+])c1ccc(Cl)cc1 | 866.9 |
| H | CC(=S)c1ccc(Cl)cc1 | CC(=[SH+])c1ccc(Cl)cc1 | 869.6 |
| propargyl | C#CCCC(=S)c1ccc(Cl)cc1 | C#CCCC(=[SH+])c1ccc(Cl)cc1 | 879.9 |
| allyl | C=CCCC(=S)c1ccc(Cl)cc1 | C=CCCC(=[SH+])c1ccc(Cl)cc1 | 884.4 |